**Conformers (calculated, gas phase, atoms numbered as in the SMILES, hydrogens last, from a machine-learned potential, ±0.1 kcal/mol)**

**O=CC[C@@H](O)[C@@H](O)S**

conformer: shape, energy above the lowest (kcal/mol)
- 1: O1-C2-C3-C4 -9°; C2-C3-C4-O5 60°; C3-C4-O5-H13 -64°; C3-C4-C6-O7 175°; C4-C6-O7-H15 50°; hydrogen bond O5-H···O1 2.09 Å, 0.00
- 2: O1-C2-C3-C4 50°; C2-C3-C4-O5 -46°; C3-C4-O5-H13 23°; C3-C4-C6-O7 -178°; C4-C6-O7-H15 43°; hydrogen bond O5-H···O1 1.87 Å; hydrogen bond O7-H···O5 2.16 Å, 1.77
- 3: O1-C2-C3-C4 2°; C2-C3-C4-O5 174°; C3-C4-O5-H13 175°; C3-C4-C6-O7 179°; C4-C6-O7-H15 163°, 2.22
- 4: O1-C2-C3-C4 -143°; C2-C3-C4-O5 60°; C3-C4-O5-H13 175°; C3-C4-C6-O7 60°; C4-C6-O7-H15 174°, 2.31
- 5: O1-C2-C3-C4 121°; C2-C3-C4-O5 61°; C3-C4-O5-H13 175°; C3-C4-C6-O7 60°; C4-C6-O7-H15 173°, 2.59

**O=CC[C@@H](O)[C@H](O)S**

- 1: O1-C2-C3-C4 -8°; C2-C3-C4-O5 59°; C3-C4-O5-H13 -61°; C3-C4-C6-O7 -61°; C4-C6-O7-H15 -58°; hydrogen bond O5-H···O1 2.06 Å, 0.00
- 2: O1-C2-C3-C4 2°; C2-C3-C4-O5 168°; C3-C4-O5-H13 72°; C3-C4-C6-O7 -63°; C4-C6-O7-H15 -159°, 1.19
- 3: O1-C2-C3-C4 57°; C2-C3-C4-O5 -54°; C3-C4-O5-H13 28°; C3-C4-C6-O7 -50°; C4-C6-O7-H15 -85°; hydrogen bond O5-H···O1 1.90 Å, 1.47
- 4: O1-C2-C3-C4 0°; C2-C3-C4-O5 168°; C3-C4-O5-H13 -178°; C3-C4-C6-O7 -64°; C4-C6-O7-H15 -41°; hydrogen bond O7-H···O5 2.23 Å, 1.70
- 5: O1-C2-C3-C4 126°; C2-C3-C4-O5 61°; C3-C4-O5-H13 71°; C3-C4-C6-O7 -64°; C4-C6-O7-H15 -159°, 2.49

**CC[C@@]1(NN)CCCCCN1**

- 1: C1-C2-C3-N4 -171°; C2-C3-N4-N5 -69°; C3-N4-N5-H18 -25°; hydrogen bond N5-H···N11 2.25 Å, 0.00
- 2: C1-C2-C3-N4 -47°; C2-C3-N4-N5 -58°; C3-N4-N5-H18 173°, 0.52
- 3: C1-C2-C3-N4 -171°; C2-C3-N4-N5 -51°; C3-N4-N5-H18 41°, 2.24
- 4: C1-C2-C3-N4 171°; C2-C3-N4-N5 -71°; C3-N4-N5-H18 96°, 3.40
- 5: C1-C2-C3-N4 57°; C2-C3-N4-N5 57°; C3-N4-N5-H18 87°, 3.63